## Electron affinities of radicals (calculated, gas phase, 298.15 K, machine-learned potential, ±0.5 kcal/mol)

| radical | anion | electron affinity (kcal/mol) |
| --- | --- | --- |
| N[N]C12CCOCC1CCN2 | N[N-]C12CCOCC1CCN2 | 10.6 |
| [NH]NC12CCOCC1CCN2 | [NH-]NC12CCOCC1CCN2 | 14.0 |
| NNC12CCOCC1CC[N]2 | NNC12CCOCC1CC[N-]2 | 28.3 |
| C=CCC[C](C)S(C)(=O)=O | C=CCC[C-](C)S(C)(=O)=O | 42.4 |
| COC(=O)CC(O)CO[O] | COC(=O)CC(O)CO[O-] | 49.6 |
| CC(=O)[C]1CCN([N+](=O)[O-])C1 | CC(=O)[C-]1CCN([N+](=O)[O-])C1 | 50.9 |
| [CH2]S(=O)(=O)C(C)CCC=C | C=CCCC(C)S([CH2-])(=O)=O | 51.9 |
| COC(=O)[CH]C(O)COO | COC(=O)[CH-]C(O)COO | 57.1 |
| [CH2]C(=O)C1CCN([N+](=O)[O-])C1 | [CH2-]C(=O)C1CCN([N+](=O)[O-])C1 | 58.3 |
| COC(=O)CC([O])COO | COC(=O)CC([O-])COO | 69.2 |